**Electron affinities of radicals, computed (gas phase, 298.15 K, from a machine-learned potential, ±0.6 kcal/mol)**

| radical | anion | electron affinity (kcal/mol) |
| --- | --- | --- |
| Cc1ccc([CH]C(=O)C=CC2CO2)cc1 | Cc1ccc([CH-]C(=O)C=CC2CO2)cc1 | 51.0 |